## Bond dissociation enthalpy by substituent, computed (gas phase, 298.15 K, ±0.6 kcal/mol)

| substituent | molecule | product | bond dissociation enthalpy (kcal/mol) |
| --- | --- | --- | --- |
| ethynyl | C#Cc1cccc(S(=O)(=O)NCC(=O)OC)c1 | C#Cc1c[c]ccc1 + COC(=O)CN[S](=O)=O | 85.5 |
| vinyl | C=Cc1cccc(S(=O)(=O)NCC(=O)OC)c1 | C=Cc1c[c]ccc1 + COC(=O)CN[S](=O)=O | 86.0 |
| isopropyl | COC(=O)CNS(=O)(=O)c1cccc(C(C)C)c1 | COC(=O)CN[S](=O)=O + CC(C)c1c[c]ccc1 | 86.8 |
| hydroxy | COC(=O)CNS(=O)(=O)c1cccc(O)c1 | COC(=O)CN[S](=O)=O + Oc1c[c]ccc1 | 86.3 |
| carboxy | COC(=O)CNS(=O)(=O)c1cccc(C(=O)O)c1 | COC(=O)CN[S](=O)=O + O=C(O)c1c[c]ccc1 | 84.4 |
| cyclopropyl | COC(=O)CNS(=O)(=O)c1cccc(C2CC2)c1 | COC(=O)CN[S](=O)=O + [c]1cccc(C2CC2)c1 | 84.8 |
| ethyl | CCc1cccc(S(=O)(=O)NCC(=O)OC)c1 | CCc1c[c]ccc1 + COC(=O)CN[S](=O)=O | 86.8 |
| amino | COC(=O)CNS(=O)(=O)c1cccc(N)c1 | COC(=O)CN[S](=O)=O + Nc1c[c]ccc1 | 87.0 |
| formyl | COC(=O)CNS(=O)(=O)c1cccc(C=O)c1 | COC(=O)CN[S](=O)=O + O=Cc1c[c]ccc1 | 85.5 |
| cyano | COC(=O)CNS(=O)(=O)c1cccc(C#N)c1 | COC(=O)CN[S](=O)=O + N#Cc1c[c]ccc1 | 85.4 |
| methyl | COC(=O)CNS(=O)(=O)c1cccc(C)c1 | COC(=O)CN[S](=O)=O + Cc1c[c]ccc1 | 86.4 |
| acetyl | COC(=O)CNS(=O)(=O)c1cccc(C(C)=O)c1 | COC(=O)CN[S](=O)=O + CC(=O)c1c[c]ccc1 | 86.2 |
| dimethylamino | COC(=O)CNS(=O)(=O)c1cccc(N(C)C)c1 | COC(=O)CN[S](=O)=O + CN(C)c1c[c]ccc1 | 87.2 |
| methylthio | COC(=O)CNS(=O)(=O)c1cccc(SC)c1 | COC(=O)CN[S](=O)=O + CSc1c[c]ccc1 | 86.5 |
| carbamoyl | COC(=O)CNS(=O)(=O)c1cccc(C(N)=O)c1 | COC(=O)CN[S](=O)=O + NC(=O)c1c[c]ccc1 | 87.4 |
| methoxy | COC(=O)CNS(=O)(=O)c1cccc(OC)c1 | COC(=O)CN[S](=O)=O + COc1c[c]ccc1 | 86.7 |
| bromo | COC(=O)CNS(=O)(=O)c1cccc(Br)c1 | COC(=O)CN[S](=O)=O + Brc1c[c]ccc1 | 85.8 |
| aminomethyl | COC(=O)CNS(=O)(=O)c1cccc(CN)c1 | COC(=O)CN[S](=O)=O + NCc1c[c]ccc1 | 86.2 |
| H | COC(=O)CNS(=O)(=O)c1ccccc1 | COC(=O)CN[S](=O)=O + [c]1ccccc1 | 85.9 |
| mercapto | COC(=O)CNS(=O)(=O)c1cccc(S)c1 | COC(=O)CN[S](=O)=O + Sc1c[c]ccc1 | 85.4 |
| hydroxymethyl | COC(=O)CNS(=O)(=O)c1cccc(CO)c1 | COC(=O)CN[S](=O)=O + OCc1c[c]ccc1 | 86.8 |
| nitro | COC(=O)CNS(=O)(=O)c1cccc([N+](=O)[O-])c1 | COC(=O)CN[S](=O)=O + O=[N+]([O-])c1c[c]ccc1 | 85.3 |
| fluoro | COC(=O)CNS(=O)(=O)c1cccc(F)c1 | COC(=O)CN[S](=O)=O + Fc1c[c]ccc1 | 85.4 |
| chloro | COC(=O)CNS(=O)(=O)c1cccc(Cl)c1 | COC(=O)CN[S](=O)=O + Clc1c[c]ccc1 | 83.5 |

| substituent | molecule | product | bond dissociation enthalpy (kcal/mol) |
| --- | --- | --- | --- |
| tert-butyl | CC(C)(C)c1c[nH]c2cc(CO)ccc12 | CC(C)(C)C1=C[N]c2cc(CO)ccc21 + [H] | 90.4 |
| amino | Nc1c[nH]c2cc(CO)ccc12 | NC1=C[N]c2cc(CO)ccc21 + [H] | 80.2 |
| methylthio | CSc1c[nH]c2cc(CO)ccc12 | CSC1=C[N]c2cc(CO)ccc21 + [H] | 85.3 |
| hydroxy | OCc1ccc2c(O)c[nH]c2c1 | OCc1ccc2c(c1)[N]C=C2O + [H] | 83.7 |
| dimethylamino | CN(C)c1c[nH]c2cc(CO)ccc12 | CN(C)C1=C[N]c2cc(CO)ccc21 + [H] | 80.1 |
| methylsulfonyl | CS(=O)(=O)c1c[nH]c2cc(CO)ccc12 | CS(=O)(=O)C1=C[N]c2cc(CO)ccc21 + [H] | 96.2 |
| carboxy | O=C(O)c1c[nH]c2cc(CO)ccc12 | O=C(O)C1=C[N]c2cc(CO)ccc21 + [H] | 94.4 |
| ethynyl | C#Cc1c[nH]c2cc(CO)ccc12 | C#CC1=C[N]c2cc(CO)ccc21 + [H] | 88.7 |
| vinyl | C=Cc1c[nH]c2cc(CO)ccc12 | C=CC1=C[N]c2cc(CO)ccc21 + [H] | 86.5 |
| methyl | Cc1c[nH]c2cc(CO)ccc12 | CC1=C[N]c2cc(CO)ccc21 + [H] | 89.7 |
| hydroxymethyl | OCc1ccc2c(CO)c[nH]c2c1 | OCC1=C[N]c2cc(CO)ccc21 + [H] | 91.5 |
| isopropyl | CC(C)c1c[nH]c2cc(CO)ccc12 | CC(C)C1=C[N]c2cc(CO)ccc21 + [H] | 89.8 |
| nitro | O=[N+]([O-])c1c[nH]c2cc(CO)ccc12 | O=[N+]([O-])C1=C[N]c2cc(CO)ccc21 + [H] | 95.1 |
| acetamido | CC(=O)Nc1c[nH]c2cc(CO)ccc12 | CC(=O)NC1=C[N]c2cc(CO)ccc21 + [H] | 86.4 |
| bromo | OCc1ccc2c(Br)c[nH]c2c1 | OCc1ccc2c(c1)[N]C=C2Br + [H] | 88.9 |
| benzyl | OCc1ccc2c(Cc3ccccc3)c[nH]c2c1 | OCc1ccc2c(c1)[N]C=C2Cc1ccccc1 + [H] | 90.3 |
| phenyl | OCc1ccc2c(-c3ccccc3)c[nH]c2c1 | OCc1ccc2c(c1)[N]C=C2c1ccccc1 + [H] | 87.6 |
| H | OCc1ccc2cc[nH]c2c1 | OCc1ccc2c(c1)[N]C=C2 + [H] | 92.2 |
| acetoxy | CC(=O)Oc1c[nH]c2cc(CO)ccc12 | CC(=O)OC1=C[N]c2cc(CO)ccc21 + [H] | 88.7 |
| mercapto | OCc1ccc2c(S)c[nH]c2c1 | OCc1ccc2c(c1)[N]C=C2S + [H] | 86.7 |
| trifluoromethyl | OCc1ccc2c(C(F)(F)F)c[nH]c2c1 | OCc1ccc2c(c1)[N]C=C2C(F)(F)F + [H] | 95.3 |
| ethyl | CCc1c[nH]c2cc(CO)ccc12 | CCC1=C[N]c2cc(CO)ccc21 + [H] | 89.9 |
| aminomethyl | NCc1c[nH]c2cc(CO)ccc12 | NCC1=C[N]c2cc(CO)ccc21 + [H] | 90.7 |
| chloro | OCc1ccc2c(Cl)c[nH]c2c1 | OCc1ccc2c(c1)[N]C=C2Cl + [H] | 88.5 |
| methoxycarbonyl | COC(=O)c1c[nH]c2cc(CO)ccc12 | COC(=O)C1=C[N]c2cc(CO)ccc21 + [H] | 93.8 |
| carbamoyl | NC(=O)c1c[nH]c2cc(CO)ccc12 | NC(=O)C1=C[N]c2cc(CO)ccc21 + [H] | 92.9 |
| cyclopropyl | OCc1ccc2c(C3CC3)c[nH]c2c1 | OCc1ccc2c(c1)[N]C=C2C1CC1 + [H] | 87.9 |
| cyano | N#Cc1c[nH]c2cc(CO)ccc12 | N#CC1=C[N]c2cc(CO)ccc21 + [H] | 92.9 |
| formyl | O=Cc1c[nH]c2cc(CO)ccc12 | O=CC1=C[N]c2cc(CO)ccc21 + [H] | 94.1 |
| acetyl | CC(=O)c1c[nH]c2cc(CO)ccc12 | CC(=O)C1=C[N]c2cc(CO)ccc21 + [H] | 93.3 |
| fluoro | OCc1ccc2c(F)c[nH]c2c1 | OCc1ccc2c(c1)[N]C=C2F + [H] | 87.8 |
| methoxy | COc1c[nH]c2cc(CO)ccc12 | COC1=C[N]c2cc(CO)ccc21 + [H] | 84.0 |

| substituent | molecule | product | bond dissociation enthalpy (kcal/mol) |
| --- | --- | --- | --- |
| nitro | O=CN(Cc1cccs1)C[N+](=O)[O-] | O=CN([CH]c1cccs1)C[N+](=O)[O-] + [H] | 85.5 |
| H | CN(C=O)Cc1cccs1 | CN([CH]c1cccs1)C=O + [H] | 82.9 |
| 4-pyridyl | O=CN(Cc1ccncc1)Cc1cccs1 | O=CN([CH]c1cccs1)Cc1ccncc1 + [H] | 84.5 |
| hydroxymethyl | O=CN(CCO)Cc1cccs1 | O=CN([CH]c1cccs1)CCO + [H] | 85.4 |
| bromo | O=CN(CBr)Cc1cccs1 | O=CN([CH]c1cccs1)CBr + [H] | 86.1 |
| 4-fluorophenyl | O=CN(Cc1ccc(F)cc1)Cc1cccs1 | O=CN([CH]c1cccs1)Cc1ccc(F)cc1 + [H] | 84.4 |
| 4-methoxyphenyl | COc1ccc(CN(C=O)Cc2cccs2)cc1 | COc1ccc(CN([CH]c2cccs2)C=O)cc1 + [H] | 84.8 |